# Enthalpies of isomers (calculated, isolated molecules, 298.15 K)

## C10H22N2O3S (±1.1 kJ/mol)

isomer	relative enthalpy (kJ/mol)
CC(C)[C@]1(N(C)C)C[C@H](S(=O)(=O)CN)CO1	0
CC(C)[C@]1(N(C)C)C[C@@H](S(=O)(=O)CN)CO1	0

## C7H14N2O4S (±1 kJ/mol)

isomer	relative enthalpy (kJ/mol)
NS(=O)(=O)[C@]1(CO)C[C@H]2CCO[C@H]2N1	0
NS(=O)(=O)[C@]1(CO)C[C@@H]2CCO[C@@H]2N1	7
NS(=O)(=O)[C@]1(CO)C[C@H]2CCO[C@@H]2N1	68
NS(=O)(=O)[C@]1(CO)C[C@@H]2CCO[C@H]2N1	70

## C8H8ClNO (±0.9 kJ/mol)

isomer	relative enthalpy (kJ/mol)
O/C(=C\Cl)Cc1ccncc1	0
O/C(=C/Cl)Cc1ccncc1	18

## C11H16F5NO3 (±1.3 kJ/mol)

isomer	relative enthalpy (kJ/mol)
CC(C)(C)[C@]1(C[N+](=O)[O-])OCCC(F)(F)[C@H]1C(F)(F)F	0
CC(C)(C)[C@]1(C[N+](=O)[O-])OCCC(F)(F)[C@@H]1C(F)(F)F	1

## C6H6ClNO (±1.7 kJ/mol)

isomer	relative enthalpy (kJ/mol)
OCc1ccc(Cl)nc1	0
OCc1cncc(Cl)c1	9

## C14H16O4 (±1.2 kJ/mol)

isomer	relative enthalpy (kJ/mol)
C=C[C@H](O/C=C\c1ccc(OC)cc1)OC(C)=O	0
C=C[C@H](O/C=C/c1ccc(OC)cc1)OC(C)=O	3

## C15H16O (±1.1 kJ/mol)

isomer	relative enthalpy (kJ/mol)
C#CC/C=C(\c1ccc(OC)cc1)C1CC1	0
C#CC/C=C(/c1ccc(OC)cc1)C1CC1	2

## C5H8N2 (±0.7 kJ/mol)

isomer	relative enthalpy (kJ/mol)
N#CC/C=C/CN	0
N#CC/C=C\CN	11